## Geometry (computed, gas phase, Å, at the energy minimum)

### CCO[C@]1(C(=O)Oc2ccc[nH]2)[C@H](NO)[C@H]1[Si](C)(C)C, C13H22N2O4Si

Rotational constants (GHz): 0.374, 0.217, 0.180

42
C13H22N2O4Si
H 0.2624 -3.1570 -3.1029
C 1.7941 3.0262 2.6532
C 1.5334 -2.4452 2.8852
H 0.8943 -3.3227 2.9645
C 0.9828 2.5673 1.6518
H -2.5494 -0.0798 -0.2759
O -0.1385 -1.2654 1.6932
C -0.5158 -2.4703 -3.4406
H 1.8686 -0.7983 1.5373
C -1.7888 0.2717 -3.1354
H 2.5724 -2.7709 2.8804
H 1.2990 0.8529 -2.1546
O -0.5221 1.5743 -0.4473
H -0.5500 -2.4060 -0.5036
C -0.5655 -0.5624 0.5841
H -1.8078 1.2142 -2.5919
H -1.4783 -2.9696 -3.3181
C 2.0037 4.4074 2.3823
H -2.7723 -0.1949 -3.0564
H 1.3682 -1.8175 3.7581
C -0.7954 -1.3639 -0.7015
H -0.3638 -2.2958 -4.5069
H -1.6096 0.4856 -4.1907
H 2.1731 2.4423 3.4721
H 1.2171 5.6449 0.7015
N 0.6857 3.5823 0.7949
C -1.9658 -0.9051 0.1076
O 0.5220 1.2771 1.5387
C 1.3145 4.7198 1.2385
C -0.1908 0.8687 0.4804
H -2.0889 -2.5088 1.2696
H 0.1208 3.4610 -0.0257
Si -0.4642 -0.8634 -2.4840
O -3.3510 -1.1880 1.9309
H 1.9902 -0.7733 -2.1949
H 2.5947 5.0906 2.9658
H 1.5032 0.0124 -3.6936
C 1.2266 -1.6770 1.6249
H -4.2826 -1.3750 1.7977
N -2.7389 -1.8711 0.8184
H 1.3730 -2.2982 0.7357
C 1.2397 -0.1190 -2.6427

### CCO[C@]1(C(=O)Oc2ccc[nH]2)[C@@H](NO)[C@H]1[Si](C)(C)C, C13H22N2O4Si

Rotational constants (GHz): 0.344, 0.262, 0.202

42
C13H22N2O4Si
C 2.3709 1.2584 0.0043
H -0.7154 -1.3835 -3.3172
H -0.4579 -0.0621 -5.4312
H -1.9745 0.3458 -4.6177
N 3.3939 0.3745 0.1664
H 3.3001 -0.6133 0.0178
C 0.7135 -0.3347 -0.6102
H 4.8344 3.1984 0.9308
C 4.1727 2.3998 0.6464
C -1.6049 -1.5311 -0.6568
H 0.9469 0.2905 2.1807
C -1.8009 -0.2096 0.0719
C -2.7930 -1.0021 2.8021
H -2.3185 -1.7918 -1.4323
N -1.0242 -2.5892 0.1119
H 2.2016 3.4166 0.2470
C -0.8901 0.3932 -4.5417
H -2.6429 0.3584 -0.3128
H -2.7865 -0.7921 3.8730
H -3.7990 -0.8034 2.4296
O 1.0889 0.9271 -0.3630
H -1.1168 2.4643 1.6872
C 4.5080 1.0725 0.5622
O 1.4581 -1.2886 -0.5797
H 0.4688 -1.4183 2.1814
H -1.7631 -3.1678 0.4940
C -0.4177 -0.3314 -3.3074
H -0.5905 1.4384 -4.5051
H 0.6736 -0.2916 -3.2290
H -2.8333 2.1482 1.9480
H -1.7072 2.0794 3.3042
Si -1.5207 0.0385 1.9135
H 5.4363 0.5644 0.7463
H 0.1862 -0.4062 3.6021
C -1.8263 1.8502 2.2441
O -1.0061 0.3136 -2.1758
H 0.5357 -3.1136 -0.7851
O -0.3545 -3.4877 -0.7892
C 0.1867 -0.4189 2.5097
C -0.7452 -0.3544 -0.9841
C 2.8009 2.5254 0.2905
H -2.5882 -2.0660 2.6734

### CCO[C@@]1(C(=O)Oc2ccc[nH]2)[C@@H](NO)[C@H]1[Si](C)(C)C, C13H22N2O4Si

Rotational constants (GHz): 0.570, 0.168, 0.160

42
C13H22N2O4Si
H 1.1695 2.2231 -1.9745
H 2.8378 2.2764 -2.5369
N -0.2684 -0.8941 -2.7632
H 3.3728 -1.2939 -2.8334
H 0.4622 -1.6981 -4.3161
H 4.6736 -0.2499 -2.2390
C -1.2555 3.0364 -0.2210
C -3.8646 -0.3159 2.8974
H -5.1675 -0.9395 4.6043
O -0.8464 0.7483 -0.6601
C -4.3355 -1.1440 3.9545
C -3.5382 -2.2592 4.0003
O 0.8606 -1.1780 -3.6151
H -0.9734 3.2992 -1.2395
C 3.2974 1.0520 0.3761
H 4.1872 1.6183 0.0949
H 2.6290 1.7288 0.9077
H -1.8522 -2.7867 2.7811
O -0.5795 -2.2439 1.2885
H -1.0240 3.8774 0.4307
H 1.4825 -1.5787 0.1283
C 1.1261 -0.8346 -0.5797
H -3.5588 -3.1178 4.6455
Si 2.5218 0.2847 -1.1455
C -0.5127 1.8074 0.2375
H 3.6095 0.2763 1.0776
C -2.7976 -0.9762 2.3521
O -2.0474 -0.5230 1.2928
C -0.3292 -0.4856 -0.3069
H -4.2533 0.6305 2.5684
H 4.1153 -1.6053 -1.2600
C -0.9743 -1.1910 0.8461
H -0.2115 -2.4410 -1.3223
H 1.6968 1.1706 -3.2980
C 1.9919 1.6127 -2.3461
H -0.8050 1.5352 1.2530
C 3.7910 -0.8210 -1.9459
H -2.3285 2.8584 -0.1950
H 0.5671 1.9680 0.2230
N -2.5939 -2.1503 3.0095
H -0.3006 0.1188 -2.7162
C 0.0259 -1.3948 -1.4546